Computed enthalpies of homolysis (isolated molecules, 298.15 K, some bonds left out, from a machine-learned potential, ±0.02 eV)

**CNC1CCCC1C#N**

bond: radicals formed | enthalpy of homolysis (eV)
- C-C: CNC1[CH]CCC1 + [C]#N | 5.177
- C-H: CNC1CC[CH]C1C#N + hydrogen atom, [H] | 4.255
- C-H: CNC1[CH]CCC1C#N + hydrogen atom, [H] | 4.249
- C-H: CNC1C[CH]CC1C#N + hydrogen atom, [H] | 4.225
- N-H: C[N]C1CCCC1C#N + hydrogen atom, [H] | 4.099
- C-H: [CH2]NC1CCCC1C#N + hydrogen atom, [H] | 4.006
- C-H: CN[C]1CCCC1C#N + hydrogen atom, [H] | 3.930
- C-H: CNC1CCC[C]1C#N + hydrogen atom, [H] | 3.881
- C-N: C[NH] + N#CC1[CH]CCC1 | 3.559
- C-N: methyl radical, [CH3] + N#CC1CCCC1[NH] | 3.557

**NC(=O)C1CC(=O)N(Br)C1**

- N-H: [NH]C(=O)C1CC(=O)N(Br)C1 + hydrogen atom, [H] | 4.892
- C-N: amino radical, [NH2] + O=[C]C1CC(=O)N(Br)C1 | 4.349
- C-H: NC(=O)C1[CH]C(=O)N(Br)C1 + hydrogen atom, [H] | 4.176
- C-H: NC(=O)C1[CH]N(Br)C(=O)C1 + hydrogen atom, [H] | 4.104
- C-H: NC(=O)[C]1CC(=O)N(Br)C1 + hydrogen atom, [H] | 3.988
- C-C: N[C]=O + O=C1C[CH]CN1Br | 3.691
- Br-N: NC(=O)C1C[N]C(=O)C1 + bromine atom, [Br] | 2.327

**Nc1cocc1Br**

- C-H: Nc1co[c]c1Br + hydrogen atom, [H] | 5.248
- C-H: Nc1[c]occ1Br + hydrogen atom, [H] | 5.237
- C-N: amino radical, [NH2] + Brc1[c]coc1 | 4.748
- C-Br: Nc1[c]coc1 + bromine atom, [Br] | 3.805
- N-H: [NH]c1cocc1Br + hydrogen atom, [H] | 3.801

**CC(C)(C)C=NOC(=O)Cc1ccncc1**

- C-H: CC(C)(C)C=NOC(=O)Cc1[c]cncc1 + hydrogen atom, [H] | 4.916
- C-H: CC(C)(C)C=NOC(=O)Cc1c[c]ncc1 + hydrogen atom, [H] | 4.650
- C-H: [CH2]C(C)(C)C=NOC(=O)Cc1ccncc1 + hydrogen atom, [H] | 4.447
- C-C: [CH2]C(=O)ON=CC(C)(C)C + [c]1ccncc1 | 4.281
- C-C: tert-butyl radical, C[C](C)C + [CH]=NOC(=O)Cc1ccncc1 | 4.159
- C-H: CC(C)(C)C=NOC(=O)[CH]c1ccncc1 + hydrogen atom, [H] | 3.793
- C-C: CC(C)(C)C=NO[C]=O + [CH2]c1ccncc1 | 3.434
- C-O: CC(C)(C)C=N[O] + O=[C]Cc1ccncc1 | 3.217
- C-C: methyl radical, [CH3] + C[C](C)C=NOC(=O)Cc1ccncc1 | 3.183
- N-O: CC(C)(C)C=[N] + [O]C(=O)Cc1ccncc1 | 2.247

**COC(=O)CCC(C)Br**

- C-O: methoxy radical, C[O] + CC(Br)CC[C]=O | 4.381
- C-H: [CH2]C(Br)CCC(=O)OC + hydrogen atom, [H] | 4.371
- C-H: [CH2]OC(=O)CCC(C)Br + hydrogen atom, [H] | 4.317
- C-H: COC(=O)CC[C](C)Br + hydrogen atom, [H] | 4.249
- C-H: COC(=O)C[CH]C(C)Br + hydrogen atom, [H] | 4.235
- C-C: CO[C]=O + [CH2]CC(C)Br | 4.123
- C-H: COC(=O)[CH]CC(C)Br + hydrogen atom, [H] | 4.121
- C-C: [CH2]CC(=O)OC + C[CH]Br | 3.917
- C-C: COC(=O)CC[CH]Br + methyl radical, [CH3] | 3.917
- C-O: methyl radical, [CH3] + CC(Br)CCC([O])=O | 3.838
- C-C: [CH2]C(=O)OC + [CH2]C(C)Br | 3.696
- C-Br: C[CH]CCC(=O)OC + bromine atom, [Br] | 3.154

**C=C(C)CSCN**

- C-H: [CH]=C(C)CSCN + hydrogen atom, [H] | 4.846
- C-C: C=[C]CSCN + methyl radical, [CH3] | 4.363
- N-H: C=C(C)CSC[NH] + hydrogen atom, [H] | 4.334
- C-C: C=[C]C + [CH2]SCN | 3.974
- C-H: [CH2]C(=C)CSCN + hydrogen atom, [H] | 3.875
- C-H: C=C(C)CS[CH]N + hydrogen atom, [H] | 3.873
- C-H: C=C(C)[CH]SCN + hydrogen atom, [H] | 3.572
- C-N: [CH2]SCC(=C)C + amino radical, [NH2] | 3.449
- C-S: C=C(C)C[S] + [CH2]N | 2.985
- C-S: [CH2]C(=C)C + NC[S] | 2.671

**C=CC(Cl)CC[N+](=O)[O-]**

- C-H: [CH]=CC(Cl)CC[N+](=O)[O-] + hydrogen atom, [H] | 4.855
- C-H: C=[C]C(Cl)CC[N+](=O)[O-] + hydrogen atom, [H] | 4.728
- C-H: C=CC(Cl)[CH]C[N+](=O)[O-] + hydrogen atom, [H] | 4.340
- C-C: vinyl radical, [CH]=C + O=[N+]([O-])CC[CH]Cl | 4.286
- C-H: C=CC(Cl)C[CH][N+](=O)[O-] + hydrogen atom, [H] | 4.210
- C-C: [CH2]C(Cl)C=C + [CH2][N+](=O)[O-] | 3.928
- C-H: C=C[C](Cl)CC[N+](=O)[O-] + hydrogen atom, [H] | 3.601
- C-C: C=C[CH]Cl + [CH2]C[N+](=O)[O-] | 3.289
- C-Cl: C=C[CH]CC[N+](=O)[O-] + chlorine atom, [Cl] | 3.085
- C-N: [CH2]CC(Cl)C=C + O=[N+][O-] | 2.687

**CC(C)c1cccc(NC(=O)CCO)c1**

- C-H: CC(C)c1cc[c]c(NC(=O)CCO)c1 + hydrogen atom, [H] | 4.911
- C-H: CC(C)c1[c]ccc(NC(=O)CCO)c1 + hydrogen atom, [H] | 4.905
- C-H: CC(C)c1[c]c(NC(=O)CCO)ccc1 + hydrogen atom, [H] | 4.888
- C-H: CC(C)c1c[c]cc(NC(=O)CCO)c1 + hydrogen atom, [H] | 4.887
- C-N: CC(C)c1c[c]ccc1 + [NH]C(=O)CCO | 4.823
- O-H: CC(C)c1cccc(NC(=O)CC[O])c1 + hydrogen atom, [H] | 4.628
- C-H: [CH2]C(C)c1cccc(NC(=O)CCO)c1 + hydrogen atom, [H] | 4.411
- C-C: isopropyl radical, C[CH]C + O=C(CCO)Nc1c[c]ccc1 | 4.389
- C-O: [CH2]CC(=O)Nc1cccc(C(C)C)c1 + hydroxyl radical, [OH] | 4.203
- N-H: CC(C)c1cccc([N]C(=O)CCO)c1 + hydrogen atom, [H] | 4.179
- C-H: CC(C)c1cccc(NC(=O)[CH]CO)c1 + hydrogen atom, [H] | 4.143
- C-H: CC(C)c1cccc(NC(=O)C[CH]O)c1 + hydrogen atom, [H] | 4.081
- C-C: CC(C)c1cccc(N[C]=O)c1 + [CH2]CO | 3.906
- C-H: C[C](C)c1cccc(NC(=O)CCO)c1 + hydrogen atom, [H] | 3.790
- C-C: [CH2]C(=O)Nc1cccc(C(C)C)c1 + [CH2]O | 3.717
- C-N: CC(C)c1cccc([NH])c1 + O=[C]CCO | 3.687
- C-C: methyl radical, [CH3] + C[CH]c1cccc(NC(=O)CCO)c1 | 3.341